**Geometry (calculated, isolated molecules, Å, at the energy minimum)**

23
C6H11ClF2N2S
N 0.9786 0.4605 2.2743
H -1.8898 0.3021 -1.1777
C -2.7376 -1.7439 0.6538
F 2.6955 0.0523 -0.2006
H 0.3301 2.0548 -1.2189
H -0.8331 1.3387 0.7380
H 0.8528 -0.9036 -1.7843
C -0.2612 0.5444 0.2658
H 0.7730 -1.0730 0.9442
H -0.0412 0.2131 -2.8357
H -3.5531 -1.1463 0.2511
C 0.6793 1.0791 -0.8853
Cl 2.9804 1.5392 -2.2285
H 1.9621 0.5071 2.0329
F 2.4770 2.1652 0.1772
H 0.8972 -0.0197 3.1588
N 0.2422 -0.2946 1.3147
S -1.4481 -1.9664 -0.5828
H -2.3185 -1.2722 1.5389
C -1.0109 -0.2516 -0.8483
C 0.1791 -0.0468 -1.8048
H -3.1150 -2.7311 0.9089
C 2.1612 1.1925 -0.6918
SMILES: CS[C@@H]1C[C@H](C(F)(F)Cl)[C@@H]1NN

27
C9H15F3
H 0.2343 -0.6867 2.3661
H 0.8104 0.1957 -2.1042
H 0.7173 -1.4601 -1.5005
C 0.1282 -0.6062 -1.8223
H -2.5117 -1.0029 0.3726
H 0.3330 2.6566 0.3674
H -0.4209 -0.9025 -2.7173
C -0.8684 -0.1485 -0.7588
H -1.0677 0.8053 1.1112
C -1.7492 -1.3244 -0.3394
C 0.7241 -0.2142 1.5167
H -2.4978 1.2919 -0.6599
F 1.2375 -2.3666 0.6688
C 0.7569 1.6564 0.4095
C -0.2317 0.4721 0.4875
H -1.1610 -2.1164 0.1218
H -2.2584 -1.7452 -1.2077
C 1.3459 1.1854 1.7564
H -1.1544 1.7969 -1.6918
F 2.6081 -1.4723 2.0639
C -1.7515 0.9407 -1.3746
H 0.8716 1.6761 2.6028
H -2.2757 0.5542 -2.2491
H 1.4761 1.5334 -0.3974
C 1.7633 -1.1951 1.0568
F 2.5168 -0.7459 0.0428
H 2.4250 1.2221 1.8788
SMILES: CC(C)(C)[C@@H]1CC[C@@H]1C(F)(F)F